## Effects of one substituent, calculated (gas phase, 298.15 K, from a machine-learned potential, ±0.5 kcal/mol)

### Addition of hydrogen cyanide to the carbonyl group with C#N

substituent: molecule, product, reaction enthalpy (kcal/mol)
isopropenyl: C=C(C)CC(C=O)c1ccncc1, C=C(C)CC(c1ccncc1)C(O)C#N, -14.7
H: CC(C=O)c1ccncc1, CC(c1ccncc1)C(O)C#N, -14.3
4-methoxyphenyl: COc1ccc(CC(C=O)c2ccncc2)cc1, COc1ccc(CC(c2ccncc2)C(O)C#N)cc1, -14.2
trifluoromethoxy: O=CC(COC(F)(F)F)c1ccncc1, N#CC(O)C(COC(F)(F)F)c1ccncc1, -13.4
hydroxy: O=CC(CO)c1ccncc1, N#CC(O)C(CO)c1ccncc1, -13.0
cyano: N#CCC(C=O)c1ccncc1, N#CCC(c1ccncc1)C(O)C#N, -12.5

### Bond dissociation enthalpy

substituent: molecule, product, bond dissociation enthalpy (kcal/mol)
silyl: Cc1ccc(C(N)C[SiH3])cc1, Cc1ccc([CH]C[SiH3])cc1 + [NH2], 72.7
methylsulfonyl: Cc1ccc(C(N)CS(C)(=O)=O)cc1, Cc1ccc([CH]CS(C)(=O)=O)cc1 + [NH2], 74.1
H: Cc1ccc(C(C)N)cc1, C[CH]c1ccc(C)cc1 + [NH2], 74.2
nitro: Cc1ccc(C(N)C[N+](=O)[O-])cc1, Cc1ccc([CH]C[N+](=O)[O-])cc1 + [NH2], 75.4
acetyl: CC(=O)CC(N)c1ccc(C)cc1, CC(=O)C[CH]c1ccc(C)cc1 + [NH2], 76.0
acetoxy: CC(=O)OCC(N)c1ccc(C)cc1, CC(=O)OC[CH]c1ccc(C)cc1 + [NH2], 76.7

### Deprotonation enthalpy

substituent: molecule, product, deprotonation enthalpy (kcal/mol)
carboxy: CC(=O)c1cccc(NCC(=O)O)c1, CC(=O)c1cccc([N-]CC(=O)O)c1, 340.2
methylsulfonyl: CC(=O)c1cccc(NCS(C)(=O)=O)c1, CC(=O)c1cccc([N-]CS(C)(=O)=O)c1, 342.3
cyano: CC(=O)c1cccc(NCC#N)c1, CC(=O)c1cccc([N-]CC#N)c1, 344.3
carbamoyl: CC(=O)c1cccc(NCC(N)=O)c1, CC(=O)c1cccc([N-]CC(N)=O)c1, 346.2
hydroxymethyl: CC(=O)c1cccc(NCCO)c1, CC(=O)c1cccc([N-]CCO)c1, 350.3
methylthio: CSCNc1cccc(C(C)=O)c1, CSC[N-]c1cccc(C(C)=O)c1, 350.6
mercapto: CC(=O)c1cccc(NCS)c1, CC(=O)c1cccc([N-]CS)c1, 350.8
fluoro: CC(=O)c1cccc(NCF)c1, CC(=O)c1cccc([N-]CF)c1, 351.0
acetamido: CC(=O)NCNc1cccc(C(C)=O)c1, CC(=O)NC[N-]c1cccc(C(C)=O)c1, 351.1
acetoxy: CC(=O)OCNc1cccc(C(C)=O)c1, CC(=O)OC[N-]c1cccc(C(C)=O)c1, 351.2
formyl: CC(=O)c1cccc(NCC=O)c1, CC(=O)c1cccc([N-]CC=O)c1, 351.6
acetyl: CC(=O)CNc1cccc(C(C)=O)c1, CC(=O)C[N-]c1cccc(C(C)=O)c1, 352.1
ethynyl: C#CCNc1cccc(C(C)=O)c1, C#CC[N-]c1cccc(C(C)=O)c1, 353.0
hydroxy: CC(=O)c1cccc(NCO)c1, CC(=O)c1cccc([N-]CO)c1, 353.2
methoxycarbonyl: COC(=O)CNc1cccc(C(C)=O)c1, COC(=O)C[N-]c1cccc(C(C)=O)c1, 355.0
dimethylamino: CC(=O)c1cccc(NCN(C)C)c1, CC(=O)c1cccc([N-]CN(C)C)c1, 355.1
benzyl: CC(=O)c1cccc(NCCc2ccccc2)c1, CC(=O)c1cccc([N-]CCc2ccccc2)c1, 355.5
ethyl: CCCNc1cccc(C(C)=O)c1, CCC[N-]c1cccc(C(C)=O)c1, 356.3
methyl: CCNc1cccc(C(C)=O)c1, CC[N-]c1cccc(C(C)=O)c1, 357.3
H: CNc1cccc(C(C)=O)c1, C[N-]c1cccc(C(C)=O)c1, 358.4